Proton affinities, calculated (gas phase, 298.15 K, from a machine-learned potential, ±1.9 kJ/mol):

**CC=CC(=O)CO**

ion formed: atom; proton affinity (kJ/mol)
CC=CC(=[OH+])CO: O; 865

**CCC(=O)C=CC1CC1**

CCC(=[OH+])C=CC1CC1: O; 894

**CCC=CC(=O)CF**

CCC=CC(=[OH+])CF: O; 851

**COC(=O)C=CC(C)=O**

COC(=[OH+])C=CC(C)=O: O; 818

**COCC(=O)C=CCN**

COCC(=O)C=CC[NH3+]: N; 953

**COCC=CC(C)=O**

COCC=CC(C)=[OH+]: O; 900

**COCCC(=O)C=CO**

COCCC(=[OH+])C=CO: O; 887

**CSC=CC(C)=O**

CSC=CC(C)=[OH+]: O; 900
C[SH+]C=CC(C)=O: S; 801

**N#CCC(=O)C=CO**

N#CCC(=[OH+])C=CO: O; 803
[NH+]#CCC(=O)C=CO: N; 789

**NC=CC(=O)CCO**

NC=CC(=[OH+])CCO: O; 938
[NH3+]C=CC(=O)CCO: N; 859

**NCC(=O)C=CCF**

[NH3+]CC(=O)C=CCF: N; 919
NCC(=[OH+])C=CCF: O; 894

**NCCC(=O)C=CF**

[NH3+]CCC(=O)C=CF: N; 941